Conformers (calculated, gas phase, atoms numbered as in the SMILES, hydrogens last, from a machine-learned potential, ±0.4 kJ/mol)

O=C(Nc1cc[nH]c1)n1nnc(C#CN2CCCNCC2)n1:

conformer  shape                                                  relative energy (kJ/mol)
1          O1-C2-N3-C4 0°; C2-N3-C4-C5 179°; O1-C2-N9-N10 -179°   0.0
2          O1-C2-N3-C4 0°; C2-N3-C4-C5 -179°; O1-C2-N9-N10 0°     1.8
3          O1-C2-N3-C4 1°; C2-N3-C4-C5 179°; O1-C2-N9-N10 -180°   2.6
4          O1-C2-N3-C4 0°; C2-N3-C4-C5 -3°; O1-C2-N9-N10 -1°      5.3
5          O1-C2-N3-C4 0°; C2-N3-C4-C5 -179°; O1-C2-N9-N10 -179°  11.5

O=S(=O)(Nc1nnn[nH]1)c1cccc2ccccc12:

conformer  shape                                                                                   relative energy (kJ/mol)
1          O1-S2-N4-C5 49°; S2-N4-C5-N6 140°; O1-S2-C10-C11 -3°; hydrogen bond N9-H···O1 2.24 Å    0.0
2          O1-S2-N4-C5 33°; S2-N4-C5-N6 136°; O1-S2-C10-C11 142°                                   5.0
3          O1-S2-N4-C5 42°; S2-N4-C5-N6 146°; O1-S2-C10-C11 -115°; hydrogen bond N9-H···O1 2.20 Å  6.2

COC(=O)C[C@@H](CO)P(C)C:

conformer  shape                                                                                                                     relative energy (kJ/mol)
1          C1-O2-C3-O4 -1°; O2-C3-C5-C6 -167°; C3-C5-C6-C7 78°; C5-C6-C7-O8 -47°; C6-C7-O8-H20 -48°; hydrogen bond O8-H···O4 2.21 Å  0.0
2          C1-O2-C3-O4 1°; O2-C3-C5-C6 94°; C3-C5-C6-C7 48°; C5-C6-C7-O8 49°; C6-C7-O8-H20 -80°; hydrogen bond O8-H···O4 2.09 Å      1.1
3          C1-O2-C3-O4 1°; O2-C3-C5-C6 98°; C3-C5-C6-C7 51°; C5-C6-C7-O8 45°; C6-C7-O8-H20 -79°; hydrogen bond O8-H···O4 2.04 Å      1.5
4          C1-O2-C3-O4 0°; O2-C3-C5-C6 -168°; C3-C5-C6-C7 71°; C5-C6-C7-O8 64°; C6-C7-O8-H20 179°                                    4.6
5          C1-O2-C3-O4 0°; O2-C3-C5-C6 44°; C3-C5-C6-C7 61°; C5-C6-C7-O8 59°; C6-C7-O8-H20 54°                                       8.4

O=CC(=O)[N+](=O)[O-]:

conformer  shape                               relative energy (kJ/mol)
1          O1-C2-C3-O4 26°; C2-C3-N5-O6 -155°  0.0
2          O1-C2-C3-O4 -180°; C2-C3-N5-O6 0°   13.1